Calculated electron affinities of radicals (isolated molecules, 298.15 K, machine-learned potential, ±0.4 kcal/mol)

radical: anion, electron affinity (kcal/mol)
N#C[CH]NCCN: N#C[CH-]NCCN, 23.9
N#C[CH]NCCc1ccccc1: N#C[CH-]NCCc1ccccc1, 25.5
N#C[CH]NCC=O: N#C[CH-]NCC=O, 29.7
N#C[CH]NCCO: N#C[CH-]NCCO, 29.8
N#CCNCC[NH]: N#CCNCC[NH-], 30.7
N#C[CH]NCC(N)=O: N#C[CH-]NCC(N)=O, 34.1
N#CCN[CH]C(N)=O: N#CCN[CH-]C(N)=O, 35.3
N#CC[N]CCc1ccccc1: N#CC[N-]CCc1ccccc1, 40.2
N#CC[N]CCN: N#CC[N-]CCN, 40.5
N#CCN[CH]C=O: N#CCN[CH-]C=O, 41.1
N#CC[N]CCO: N#CC[N-]CCO, 46.5
N#CC[N]CC=O: N#CC[N-]CC=O, 48.6
N#CC[N]CC(N)=O: N#CC[N-]CC(N)=O, 49.6
FC[N]CF: FC[N-]CF, 50.3
N#CCNCC[O]: N#CCNCC[O-], 56.4
N#CCNCC([NH])=O: N#CCNCC([NH-])=O, 79.6